## Electron affinities of radicals (computed, gas phase, 298.15 K, ±0.5 kcal/mol)

| radical | anion | electron affinity (kcal/mol) |
| --- | --- | --- |
| [S]c1cccc2ccccc12 | [S-]c1cccc2ccccc12 | 56.9 |